Bond lengths and angles, calculated (isolated molecules, atoms numbered as in the SMILES, hydrogens last):

CC(=O)c1cccc(CCO)c1:

bond,length (Å)
C1-C2,1.508
C2=O3,1.215
C2-C4,1.496
C4:C5,1.395
C5:C6,1.390
C6:C7,1.391
C7:C8,1.397
C8-C9,1.504
C9-C10,1.526
C10-O11,1.416
C8:C12,1.392
C12:C4,1.395

angle,value (degrees)
C1-C2-O3,120.9
C1-C2-C4,118.5
O3-C2-C4,120.5
C2-C4-C5,122.1
C2-C4-C12,118.3
C5-C4-C12,119.6
C4-C5-C6,119.8
C5-C6-C7,120.1
C6-C7-C8,120.9
C7-C8-C9,120.8
C7-C8-C12,118.5
C9-C8-C12,120.6
C8-C9-C10,111.4
C9-C10-O11,112.3

C=CCC(=O)c1cccc(Br)c1:

bond,length (Å)
C1=C2,1.331
C2-C3,1.494
C3-C4,1.517
C4=O5,1.213
C4-C6,1.498
C6:C7,1.396
C7:C8,1.386
C8:C9,1.393
C9:C10,1.387
C10-Br11,1.889
C10:C12,1.388
C12:C6,1.395

angle,value (degrees)
C1-C2-C3,123.4
C2-C3-C4,112.8
C3-C4-O5,121.5
C3-C4-C6,118.2
O5-C4-C6,120.3
C4-C6-C7,118.3
C4-C6-C12,121.9
C7-C6-C12,119.8
C6-C7-C8,120.2
C7-C8-C9,120.4
C8-C9-C10,118.9
C9-C10-Br11,119.4
C9-C10-C12,121.4
Br11-C10-C12,119.2

CN(C)c1ccc(-c2ccc(Cl)cc2)s1:

bond,length (Å)
C1-N2,1.449
N2-C3,1.451
N2-C4,1.384
C4:C5,1.374
C5:C6,1.420
C6:C7,1.367
C7-C8,1.461
C8:C9,1.400
C9:C10,1.387
C10:C11,1.389
C11-Cl12,1.732
C11:C13,1.387
C13:C14,1.389
C7:S15,1.735
S15:C4,1.735
C14:C8,1.398

angle,value (degrees)
C1-N2-C3,114.3
C1-N2-C4,114.6
C3-N2-C4,116.5
N2-C4-C5,128.5
N2-C4-S15,120.6
C5-C4-S15,110.8
C4-C5-C6,112.5
C5-C6-C7,114.1
C6-C7-C8,128.8
C6-C7-S15,110.2
C8-C7-S15,120.9
C7-C8-C9,120.2
C7-C8-C14,121.6
C9-C8-C14,118.2

Cc1n[nH]c(OCn2cncn2)n1:

bond,length (Å)
C1-C2,1.484
C2:N3,1.315
N3:N4,1.366
N4:C5,1.336
C5-O6,1.335
O6-C7,1.424
C7-N8,1.429
N8:C9,1.350
C9:N10,1.314
N10:C11,1.364
C11:N12,1.317
C5:N13,1.310
N13:C2,1.376
N12:N8,1.358

angle,value (degrees)
C1-C2-N3,122.7
C1-C2-N13,122.6
N3-C2-N13,114.7
C2-N3-N4,102.4
N3-N4-C5,109.3
N4-C5-O6,120.3
N4-C5-N13,111.4
O6-C5-N13,128.2
C5-O6-C7,114.5
O6-C7-N8,112.1
C7-N8-C9,129.8
C7-N8-N12,120.4
C9-N8-N12,109.7
N8-C9-N10,110.3